Calculated bond dissociation enthalpies of CC(=O)C1(CN)NCC(OC(F)(F)F)c2cnccc21 (gas phase, 298.15 K, ±0.7 kcal/mol):

bond: radicals formed | bond dissociation enthalpy (kcal/mol)
C-C: CC(=O)[C]1NCC(OC(F)(F)F)c2cnccc21 + [CH2]N | 56.9
C-C: C[C]=O + NC[C]1NCC(OC(F)(F)F)c2cnccc21 | 61.7
C-C: [CH3] + NCC1([C]=O)NCC(OC(F)(F)F)c2cnccc21 | 85.8
C-O: CC(=O)C1(CN)NC[CH]c2cnccc21 + [O]C(F)(F)F | 86.3
C-N: [CH2]C1(C(C)=O)NCC(OC(F)(F)F)c2cnccc21 + [NH2] | 89.7
C-H: CC(=O)C1(CN)NC[C](OC(F)(F)F)c2cnccc21 + [H] | 90.9
C-H: CC(=O)C1(CN)N[CH]C(OC(F)(F)F)c2cnccc21 + [H] | 92.6
C-H: CC(=O)C1([CH]N)NCC(OC(F)(F)F)c2cnccc21 + [H] | 94.1
C-H: [CH2]C(=O)C1(CN)NCC(OC(F)(F)F)c2cnccc21 + [H] | 95.5
N-H: CC(=O)C1(CN)[N]CC(OC(F)(F)F)c2cnccc21 + [H] | 98.2
N-H: CC(=O)C1(C[NH])NCC(OC(F)(F)F)c2cnccc21 + [H] | 101.3
C-O: CC(=O)C1(CN)NCC([O])c2cnccc21 + F[C](F)F | 105.1
C-H: CC(=O)C1(CN)NCC(OC(F)(F)F)c2[c]nccc21 + [H] | 107.5
C-H: CC(=O)C1(CN)NCC(OC(F)(F)F)c2cn[c]cc21 + [H] | 108.0
C-H: CC(=O)C1(CN)NCC(OC(F)(F)F)c2cnc[c]c21 + [H] | 113.6
C-F: CC(=O)C1(CN)NCC(O[C](F)F)c2cnccc21 + [F] | 127.8